# Calculated bond lengths and angles (isolated molecules, atoms numbered as in the SMILES, hydrogens last)

## C#C[C@H]1CCSc2c1c(Oc1cc[nH]c1)cn2C(F)(F)F

bond	length (Å)
C1#C2	1.206
C2-C3	1.469
C3-C4	1.535
C4-C5	1.521
C5-S6	1.812
S6-C7	1.745
C7:C8	1.369
C8:C9	1.427
C9-O10	1.359
O10-C11	1.376
C11:C12	1.418
C12:C13	1.374
C13:N14	1.367
N14:C15	1.371
C9:C16	1.361
C16:N17	1.403
N17-C18	1.407
C18-F19	1.336
C18-F20	1.329
C18-F21	1.329
C8-C3	1.500
C15:C11	1.370
N17:C7	1.387

angle	value (degrees)
C1-C2-C3	178.2
C2-C3-C4	110.7
C2-C3-C8	111.0
C4-C3-C8	110.3
C3-C4-C5	111.6
C4-C5-S6	112.8
C5-S6-C7	96.2
S6-C7-C8	127.9
S6-C7-N17	123.9
C8-C7-N17	108.2
C7-C8-C9	106.8
C7-C8-C3	126.3
C9-C8-C3	126.9
C8-C9-O10	120.8

## C#C[C@H]1CCc2[nH]c([C@H](N)C(=O)OC)nc21

bond	length (Å)
C1#C2	1.206
C2-C3	1.466
C3-C4	1.566
C4-C5	1.557
C5-C6	1.488
C6:N7	1.370
N7:C8	1.368
C8-C9	1.502
C9-N10	1.456
C9-C11	1.523
C11=O12	1.205
C11-O13	1.330
O13-C14	1.433
C8:N15	1.316
N15:C16	1.373
C16-C3	1.501
C16:C6	1.355

angle	value (degrees)
C1-C2-C3	178.8
C2-C3-C4	112.4
C2-C3-C16	112.2
C4-C3-C16	100.3
C3-C4-C5	108.2
C4-C5-C6	99.8
C5-C6-N7	139.7
C5-C6-C16	114.4
N7-C6-C16	105.6
C6-N7-C8	105.9
N7-C8-C9	120.4
N7-C8-N15	113.0
C9-C8-N15	126.5
C8-C9-N10	109.1

## C#C[C@H]1CCc2c1ccc(/C=C(/C(C)=O)c1cnccn1)c2SC

bond	length (Å)
C1#C2	1.206
C2-C3	1.458
C3-C4	1.544
C4-C5	1.536
C5-C6	1.506
C6:C7	1.393
C7:C8	1.385
C8:C9	1.389
C9:C10	1.401
C10-C11	1.466
C11=C12	1.346
C12-C13	1.506
C13-C14	1.505
C13=O15	1.214
C12-C16	1.480
C16:C17	1.400
C17:N18	1.329
N18:C19	1.336
C19:C20	1.388
C20:N21	1.334
C10:C22	1.411
C22-S23	1.770
S23-C24	1.808
C7-C3	1.515
N21:C16	1.337
C22:C6	1.393

angle	value (degrees)
C1-C2-C3	179.0
C2-C3-C4	114.5
C2-C3-C7	114.3
C4-C3-C7	102.1
C3-C4-C5	104.6
C4-C5-C6	102.7
C5-C6-C7	110.4
C5-C6-C22	129.2
C7-C6-C22	120.4
C6-C7-C8	121.2
C6-C7-C3	110.0
C8-C7-C3	128.7
C7-C8-C9	118.6
C8-C9-C10	121.4

## C#C[C@H]1CCc2c1ccc(/C=C(\C(C)=O)c1cnccn1)c2SC

bond	length (Å)
C1#C2	1.206
C2-C3	1.458
C3-C4	1.544
C4-C5	1.536
C5-C6	1.506
C6:C7	1.394
C7:C8	1.384
C8:C9	1.391
C9:C10	1.400
C10-C11	1.465
C11=C12	1.345
C12-C13	1.504
C13-C14	1.505
C13=O15	1.213
C12-C16	1.481
C16:C17	1.401
C17:N18	1.333
N18:C19	1.331
C19:C20	1.391
C20:N21	1.329
C10:C22	1.412
C22-S23	1.770
S23-C24	1.808
C7-C3	1.515
N21:C16	1.341
C22:C6	1.393

angle	value (degrees)
C1-C2-C3	179.2
C2-C3-C4	114.4
C2-C3-C7	114.5
C4-C3-C7	102.1
C3-C4-C5	104.5
C4-C5-C6	102.7
C5-C6-C7	110.3
C5-C6-C22	129.2
C7-C6-C22	120.5
C6-C7-C8	121.2
C6-C7-C3	110.0
C8-C7-C3	128.8
C7-C8-C9	118.6
C8-C9-C10	121.5

## C#C[C@H]1CCc2cc(C(N)=O)ncc2C1

bond	length (Å)
C1#C2	1.206
C2-C3	1.461
C3-C4	1.531
C4-C5	1.522
C5-C6	1.506
C6:C7	1.393
C7:C8	1.384
C8-C9	1.504
C9-N10	1.348
C9=O11	1.219
C8:N12	1.339
N12:C13	1.329
C13:C14	1.397
C14-C15	1.506
C15-C3	1.531
C14:C6	1.395

angle	value (degrees)
C1-C2-C3	178.5
C2-C3-C4	111.7
C2-C3-C15	110.6
C4-C3-C15	109.3
C3-C4-C5	110.0
C4-C5-C6	112.8
C5-C6-C7	120.6
C5-C6-C14	121.5
C7-C6-C14	117.9
C6-C7-C8	119.4
C7-C8-C9	119.1
C7-C8-N12	123.4
C9-C8-N12	117.5
C8-C9-N10	114.0

## C#C[C@H]1CCc2ccc3cn[nH]c3c2C1

bond	length (Å)
C1#C2	1.206
C2-C3	1.462
C3-C4	1.531
C4-C5	1.522
C5-C6	1.509
C6:C7	1.420
C7:C8	1.375
C8:C9	1.406
C9:C10	1.423
C10:N11	1.319
N11:N12	1.354
N12:C13	1.361
C13:C14	1.406
C14-C15	1.504
C15-C3	1.530
C14:C6	1.384
C13:C9	1.402

angle	value (degrees)
C1-C2-C3	178.5
C2-C3-C4	111.8
C2-C3-C15	110.7
C4-C3-C15	109.4
C3-C4-C5	110.0
C4-C5-C6	112.9
C5-C6-C7	118.6
C5-C6-C14	120.6
C7-C6-C14	120.7
C6-C7-C8	122.4
C7-C8-C9	117.9
C8-C9-C10	136.5
C8-C9-C13	119.1
C10-C9-C13	104.4